# Heats of reaction (computed, gas phase, 298.15 K, ±3 kJ/mol)

reaction                                                                                                     reaction enthalpy (kJ/mol)  Gibbs energy of reaction (kJ/mol)
CC(=O)CSC(=O)Cc1ccc(C)cc1 + chlorine, ClCl -> CC(=O)CSC(=O)Cc1ccc(C)cc1Cl + hydrogen chloride, Cl            -127.2                      -123.1
CC(=O)CSC(=O)Cc1ccc(C)cc1 + methane, C -> acetone, CC(C)=O + CSC(=O)Cc1ccc(C)cc1                             7.8                         -5.8
CSCOCCc1cc(C=NO)ccc1C + chlorine, ClCl -> CSCOCCc1cc(C=NO)c(Cl)cc1C + hydrogen chloride, Cl                  -116.3                      -118.0
CSCOCCc1cc(C=NO)ccc1C + chlorine, ClCl -> CSCOCCc1c(C)ccc(C=NO)c1Cl + hydrogen chloride, Cl                  -102.1                      -99.4
CC(C)CC(O)C[N+](=O)[O-] + 3 hydrogen, [H][H] -> CC(C)CC(O)CN + 2 water, O                                    -435.7                      -421.9
CC(C)CC(O)C[N+](=O)[O-] + chlorine, ClCl -> CC(C)CC(O)C(Cl)[N+](=O)[O-] + hydrogen chloride, Cl              -95.3                       -91.6
NNc1nccnc1S + chlorine, ClCl -> NNc1ncc(Cl)nc1S + hydrogen chloride, Cl                                      -121.0                      -119.2
NNc1nccnc1S + nitric acid, O[N+](=O)[O-] -> NNc1ncc([N+](=O)[O-])nc1S + water, O                             -116.8                      -112.1
CS(=O)(=O)c1cscc1Cl + chlorine, ClCl -> CS(=O)(=O)c1c(Cl)csc1Cl + hydrogen chloride, Cl                      -85.1                       -82.6
CS(=O)(=O)c1cscc1Cl + nitric acid, O[N+](=O)[O-] -> CS(=O)(=O)c1csc([N+](=O)[O-])c1Cl + water, O             -85.6                       -79.9
C#Cc1ncnc2c1NC(C(C)=O)C(C=C)C2 + hydroxylamine, NO -> C#Cc1ncnc2c1NC(C(C)=NO)C(C=C)C2 + water, O             -45.8                       -40.4
C#Cc1ncnc2c1NC(C(C)=O)C(C=C)C2 + chlorine, ClCl -> C#Cc1ncnc2c1NC(C(C)=O)C(C=C)C2Cl + hydrogen chloride, Cl  -123.6                      -121.1